# Geometry and vibrations of CN(C)COC(=O)CS(C)(=O)=O, C6H13NO4S (calculated, gas phase, Å, at the energy minimum)

25
CN(C)COC(=O)CS(C)(=O)=O
C -0.3913 -0.8979 -2.0366
N -1.5587 -0.0453 -1.8627
C -1.3072 1.3185 -2.3015
C -2.1794 -0.1363 -0.6087
O -1.3954 0.4898 0.4909
C -0.6096 -0.3079 1.2000
O -0.5397 -1.5101 1.1013
C 0.2416 0.4810 2.1651
S 1.9114 0.6335 1.5440
C 2.5654 -0.9975 1.6799
O 1.8225 0.9701 0.1528
O 2.6165 1.4875 2.4507
H -0.1481 -0.9436 -3.0969
H -0.6180 -1.9012 -1.6838
H 0.4849 -0.5202 -1.4980
H -1.0475 1.3078 -3.3584
H -0.4898 1.7896 -1.7458
H -2.2098 1.9140 -2.1738
H -3.0973 0.4426 -0.5952
H -2.3488 -1.1714 -0.3311
H -0.1020 1.5068 2.2732
H 0.2898 -0.0145 3.1317
H 1.9252 -1.6831 1.1325
H 3.5585 -0.9477 1.2396
H 2.6267 -1.2649 2.7308

Vibrational wavenumbers, cm⁻¹: 27, 54, 64, 100, 122, 148, 196, 225, 239, 242, 266, 278, 283, 355, 384, 404, 457, 469, 501, 558, 646, 699, 743, 797, 836, 857, 929, 934, 985, 993, 1062, 1081, 1104, 1125, 1131, 1191, 1195, 1237, 1262, 1312, 1357, 1373, 1380, 1382, 1415, 1446, 1451, 1459, 1467, 1470, 1488, 1502, 1509, 1521, 1539, 1773, 3004, 3006, 3064, 3088, 3091, 3095, 3106, 3126, 3137, 3168, 3172, 3178, 3182
Zero-point energy: 127.9 kcal/mol
Entropy at 298.15 K (vibrations below 60 cm^-1 counted as 60): 486.2 J/(mol K)
Rotational constants (GHz): 1.478, 0.508, 0.477